Calculated enthalpies of isomers (isolated molecules, 298.15 K):

C6H11NO3 (±0.02 eV):

| isomer | ΔH relative to the lowest isomer listed (eV) |
| --- | --- |
| NC(=O)/C=C(\O)CCCO | 0.000 |
| CC(=O)OC/C(O)=C/CN | 0.710 |

C17H30N4 (±0.013 eV):

| isomer | ΔH relative to the lowest isomer listed (eV) |
| --- | --- |
| C[C@@]12NCC[C@@H]1NCC[C@@H]2C[C@H]1CCCC[C@](N)(C#N)C1 | 0.077 |
| C[C@@]12NCC[C@H]1NCC[C@@H]2C[C@H]1CCCC[C@](N)(C#N)C1 | 0.272 |
| C[C@@]12NCC[C@@H]1NCC[C@H]2C[C@@H]1CCCC[C@](N)(C#N)C1 | 0.000 |
| C[C@@]12NCC[C@@H]1NCC[C@@H]2C[C@H]1CCCC[C@@](N)(C#N)C1 | 0.110 |

C15H21FN6O (±0.04 eV):

| isomer | ΔH relative to the lowest isomer listed (eV) |
| --- | --- |
| O=C[C@@H]1CC[C@@H]2C[C@H](F)NC[C@@H]2CN[C@@H]1/C=N/c1nccnn1 | 0.000 |
| CCOc1cn([C@@H](C)N2c3nn[nH]c3[C@H]3CCCC[C@H]32)nc1F | 0.276 |

C14H11FO (±0.011 eV):

| isomer | ΔH relative to the lowest isomer listed (eV) |
| --- | --- |
| C=C(/C=C/c1ccco1)c1ccc(F)cc1 | 0.000 |
| C=C(/C=C\c1ccco1)c1ccc(F)cc1 | 0.171 |